Enthalpies of isomers of C11H21N3O, computed (gas phase, 298.15 K, from a machine-learned potential, ±0.7 kcal/mol)

isomer: relative enthalpy (kcal/mol)
O=C(NC1CCCCC1)N[C@@H]1CCNC1: 0.0
C1CN[C@@H]2[C@H](CCC[C@@H]2O[C@@H]2CN2)NC1: 56.9
CC(=O)N[C@@H]1CNC[C@@H]2CC[C@H](N)[C@H]2C1: 6.4
CC[C@@H]1CC[C@@](C#N)([C@H](N)N(C)C)CO1: 33.5